# Conformers, computed (isolated molecules, atoms numbered as in the SMILES, hydrogens last, ±0.4 kJ/mol)

## CCC(=O)N(C)Cc1ccc(Cl)cc1

conformer	shape	ΔE (kJ/mol)
1	C1-C2-C3-O4 0°; C2-C3-N5-C6 13°; C3-N5-C7-C8 -93°; N5-C7-C8-C9 74°	0.00
2	C1-C2-C3-O4 -7°; C2-C3-N5-C6 9°; C3-N5-C7-C8 -98°; N5-C7-C8-C9 -114°	0.21
3	C1-C2-C3-O4 93°; C2-C3-N5-C6 10°; C3-N5-C7-C8 -94°; N5-C7-C8-C9 71°	2.74
4	C1-C2-C3-O4 91°; C2-C3-N5-C6 7°; C3-N5-C7-C8 -97°; N5-C7-C8-C9 -114°	2.84
5	C1-C2-C3-O4 -101°; C2-C3-N5-C6 12°; C3-N5-C7-C8 -95°; N5-C7-C8-C9 74°	4.00

## CCCC(=O)N(C)CC(C)(C)C

conformer	shape	ΔE (kJ/mol)
1	C1-C2-C3-C4 -70°; C2-C3-C4-O5 -14°; C3-C4-N6-C7 4°; C4-N6-C8-C9 98°; N6-C8-C9-C10 -58°	0.00
2	C1-C2-C3-C4 -72°; C2-C3-C4-O5 -8°; C3-C4-N6-C7 -9°; C4-N6-C8-C9 -100°; N6-C8-C9-C10 -179°	0.71
3	C1-C2-C3-C4 -179°; C2-C3-C4-O5 0°; C3-C4-N6-C7 12°; C4-N6-C8-C9 100°; N6-C8-C9-C10 59°	1.07
4	C1-C2-C3-C4 -63°; C2-C3-C4-O5 97°; C3-C4-N6-C7 -15°; C4-N6-C8-C9 -100°; N6-C8-C9-C10 61°	3.34
5	C1-C2-C3-C4 176°; C2-C3-C4-O5 -84°; C3-C4-N6-C7 -2°; C4-N6-C8-C9 -99°; N6-C8-C9-C10 178°	4.13

## CCCC(=O)N(C)CC(C)=O

conformer	shape	ΔE (kJ/mol)
1	C1-C2-C3-C4 71°; C2-C3-C4-O5 12°; C3-C4-N6-C7 -18°; C4-N6-C8-C9 73°; N6-C8-C9-C10 -164°	0.00
2	C1-C2-C3-C4 -71°; C2-C3-C4-O5 -11°; C3-C4-N6-C7 18°; C4-N6-C8-C9 -70°; N6-C8-C9-C10 159°	0.07
3	C1-C2-C3-C4 -72°; C2-C3-C4-O5 -12°; C3-C4-N6-C7 5°; C4-N6-C8-C9 -98°; N6-C8-C9-C10 34°	4.10
4	C1-C2-C3-C4 -73°; C2-C3-C4-O5 -6°; C3-C4-N6-C7 -3°; C4-N6-C8-C9 98°; N6-C8-C9-C10 -35°	4.51
5	C1-C2-C3-C4 180°; C2-C3-C4-O5 -4°; C3-C4-N6-C7 4°; C4-N6-C8-C9 -99°; N6-C8-C9-C10 35°	4.54

## CCCC(=O)N(C)CC(F)(F)F

conformer	shape	ΔE (kJ/mol)
1	C1-C2-C3-C4 71°; C2-C3-C4-O5 13°; C3-C4-N6-C7 1°; C4-N6-C8-C9 -101°; N6-C8-C9-F10 178°	0.00
2	C1-C2-C3-C4 -179°; C2-C3-C4-O5 6°; C3-C4-N6-C7 3°; C4-N6-C8-C9 -100°; N6-C8-C9-F10 -64°	0.69
3	C1-C2-C3-C4 -73°; C2-C3-C4-O5 -4°; C3-C4-N6-C7 5°; C4-N6-C8-C9 -98°; N6-C8-C9-F10 177°	1.13
4	C1-C2-C3-C4 72°; C2-C3-C4-O5 9°; C3-C4-N6-C7 -179°; C4-N6-C8-C9 97°; N6-C8-C9-F10 -59°	2.71
5	C1-C2-C3-C4 180°; C2-C3-C4-O5 1°; C3-C4-N6-C7 180°; C4-N6-C8-C9 -95°; N6-C8-C9-F10 59°	2.75